## Electron affinities of radicals, calculated (isolated molecules, 298.15 K, ±2 kJ/mol)

radical,anion,electron affinity (kJ/mol)
[NH]C(=O)c1ccc(C2CCC2)cc1,[NH-]C(=O)c1ccc(C2CCC2)cc1,290.8
[O]C(=O)C1CCN(Br)C1,O=C([O-])C1CCN(Br)C1,361.6
O=C(O)[C]1CCN(Br)C1,O=C(O)[C-]1CCN(Br)C1,193.2
NC[C](N)C(=O)NCF,NC[C-](N)C(=O)NCF,120.0
[NH]C(CN)C(=O)NCF,[NH-]C(CN)C(=O)NCF,186.8
NCC(N)C(=O)[N]CF,NCC(N)C(=O)[N-]CF,323.9